Calculated positions (Å), a relaxed molecule. Atoms in the order of the SMILES, hydrogens last

**C1=C(c2cccs2)C[C@H]1[C@H]1CO1**

Angles: C2–C1–C9 94°, C1–C2–C3 136°, C1–C2–C8 94°, C3–C2–C8 130°, C2–C3–C4 127°, C2–C3–S7 122°, C4–C3–S7 111°, C3–C4–C5 113°, C4–C5–C6 112°, C5–C6–S7 112°, C3–S7–C6 92°, C2–C8–C9 86°, C1–C9–C8 86°, C1–C9–C10 116°, C8–C9–C10 115°, C9–C10–C11 122°, C9–C10–O12 116°, C11–C10–O12 59°, C10–C11–O12 59°, C10–O12–C11 61°

atom,x (Å),y (Å),z (Å)
C1,0.938,-0.208,-0.833
C2,0.098,0.503,-0.054
C3,-0.673,1.713,-0.199
C4,-1.493,2.285,0.743
C5,-2.112,3.478,0.287
C6,-1.751,3.793,-0.993
S7,-0.662,2.645,-1.648
C8,0.232,-0.432,1.131
C9,1.200,-1.263,0.224
C10,0.725,-2.641,-0.107
C11,1.653,-3.704,-0.484
O12,1.071,-3.670,0.824
H13,1.300,-0.086,-1.845
H14,-1.640,1.855,1.722
H15,-2.790,4.073,0.877
H16,-2.068,4.636,-1.584
H17,-0.677,-0.962,1.418
H18,0.695,-0.001,2.017
H19,2.223,-1.310,0.601
H20,-0.297,-2.703,-0.472
H21,1.313,-4.517,-1.113
H22,2.714,-3.489,-0.513